**Reaction thermochemistry (computed, gas phase, 298.15 K, machine-learned potential, ±0.7 kcal/mol)**

reaction: type; heat of reaction (kcal/mol); Gibbs energy of reaction (kcal/mol)
- O=C(O)C(CC1CC1)c1ccc([N+](=O)[O-])cc1 + ClCl = O=C(O)C(CC1(Cl)CC1)c1ccc([N+](=O)[O-])cc1 + Cl: chlorination of a saturated carbon; -30.9; -29.7
- COCCCP(=O)(OC)OC + C = CCCOC + COP(C)(=O)OC: exchange of groups with methane; 2.3; -1.3
- CC#CCC(=N)C(=O)OC + ClCl = CC#CCC(=N)C(=O)OCCl + Cl: chlorination of a saturated carbon; -26.9; -26.2
- Fc1cccnc1F + ClCl = Fc1ccc(Cl)nc1F + Cl: chlorination of the aromatic ring; -28.7; -28.2